Computed positions (Å), relaxed molecules. Atoms in the order of the SMILES, hydrogens last

COC/C=C/C=C\C=C/C(F)F:

{"atoms": ["C", "O", "C", "C", "C", "C", "C", "C", "C", "C", "F", "F", "H", "H", "H", "H", "H", "H", "H", "H", "H", "H", "H", "H"],
 "positions": [[-2.906, -2.134, 2.038], [-3.504, -0.869, 2.223], [-3.071, 0.075, 1.263], [-1.64, 0.466, 1.446], [-0.714, 0.397, 0.479], [0.664, 0.799, 0.683], [1.651, 0.795, -0.238], [1.494, 0.397, -1.624], [2.454, 0.372, -2.561], [3.876, 0.747, -2.349], [4.231, 1.719, -3.235], [4.678, -0.324, -2.614], [-1.821, -2.092, 2.158], [-3.326, -2.796, 2.79], [-3.131, -2.53, 1.043], [-3.719, 0.941, 1.397], [-3.225, -0.314, 0.248], [-1.362, 0.824, 2.433], [-1.012, 0.025, -0.495], [0.91, 1.131, 1.685], [2.629, 1.119, 0.089], [0.504, 0.09, -1.935], [2.223, 0.057, -3.57], [4.118, 1.102, -1.353]]}

Double bonds: C4=C5, C6=C7, C8=C9

COCC(=O)C(=O)c1ccccc1:

{"atoms": ["C", "O", "C", "C", "O", "C", "O", "C", "C", "C", "C", "C", "C", "H", "H", "H", "H", "H", "H", "H", "H", "H", "H"],
 "positions": [[3.635, -0.286, 2.307], [3.34, -0.927, 1.079], [2.005, -1.308, 0.98], [1.068, -0.155, 0.665], [1.427, 0.994, 0.566], [-0.409, -0.546, 0.549], [-0.817, -1.375, 1.342], [-1.278, 0.088, -0.47], [-0.774, 0.929, -1.464], [-1.634, 1.459, -2.42], [-2.989, 1.158, -2.383], [-3.495, 0.321, -1.39], [-2.643, -0.215, -0.44], [3.386, -0.939, 3.149], [3.094, 0.655, 2.405], [4.702, -0.09, 2.31], [1.64, -1.805, 1.886], [1.921, -2.03, 0.164], [0.275, 1.176, -1.487], [-1.243, 2.108, -3.191], [-3.654, 1.574, -3.127], [-4.55, 0.089, -1.363], [-3.01, -0.873, 0.335]]}

Double bonds: C4=O5, C6=O7
Aromatic bonds: C8:C9, C8:C13, C9:C10, C10:C11, C11:C12, C12:C13